Torsional profiles (computed, gas phase, the rest relaxed at each angle, atoms numbered as in the SMILES, hydrogens last, from a machine-learned potential, ±0.4 kJ/mol)

**C=C[C@@H]1C[C@@H]1C(=C)C**

C4-C5-C6-C7 angle (degrees): energy (kJ/mol)
- -150: 10.2
- -120: 9.5
- -90: 11.8
- -60: 14.2
- -30: 9.1
- 0: 2.8
- 30: 0.0
- 60: 9.6
- 90: 20.3
- 120: 12.0
- 150: 7.2
- 180: 5.9

**F/C=C/C[SiH3]**

C2-C3-C4-Si5 angle (degrees): energy (kJ/mol)
- -150: 5.9
- -120: 0.1
- -90: 1.7
- -60: 6.5
- -30: 6.3
- 0: 4.7
- 30: 6.3
- 60: 6.5
- 90: 1.7
- 120: 0.1
- 150: 5.9
- 180: 11.8

**CC(=O)/N=C/c1ccc(Cl)cc1**

C1-C2-N4-C5 angle (degrees): energy (kJ/mol)
- -150: 0.2
- -120: 1.5
- -90: 5.8
- -60: 11.0
- -30: 18.1
- 0: 21.0
- 30: 18.1
- 60: 11.0
- 90: 5.8
- 120: 1.5
- 150: 0.2
- 180: 3.1